## Bond lengths and angles (computed, isolated molecules, atoms numbered as in the SMILES, hydrogens last)

### NC[C@@]1(C(=O)c2ncno2)CO[C@H]1NC(=O)c1ccccc1

bond     length (Å)
N1-C2    1.465
C2-C3    1.528
C3-C4    1.507
C4=O5    1.208
C4-C6    1.496
C6:N7    1.297
N7:C8    1.371
C8:N9    1.303
N9:O10   1.393
C3-C11   1.532
C11-O12  1.442
O12-C13  1.444
C13-N14  1.408
N14-C15  1.367
C15=O16  1.219
C15-C17  1.496
C17:C18  1.395
C18:C19  1.391
C19:C20  1.390
C20:C21  1.392
C21:C22  1.388
C13-C3   1.560
C22:C17  1.394
O10:C6   1.332
N1-H23   1.011
N1-H24   1.012
C2-H25   1.089
C2-H26   1.096
C8-H27   1.076
C11-H28  1.090
C11-H29  1.089
C13-H30  1.090
N14-H31  1.010
C18-H32  1.081
C19-H33  1.081
C20-H34  1.081
C21-H35  1.081
C22-H36  1.081

angle       value (degrees)
N1-C2-C3    111.7
C2-C3-C4    110.1
C2-C3-C11   115.4
C2-C3-C13   116.2
C4-C3-C11   114.6
C4-C3-C13   114.3
C11-C3-C13  84.3
C3-C4-O5    123.9
C3-C4-C6    115.7
O5-C4-C6    120.3
C4-C6-N7    126.9
C4-C6-O10   118.9
N7-C6-O10   114.2
C6-N7-C8    101.4

### NC(=O)CSc1nc(S)nc2c1cc(F)c1nc(B(O)O)nnc12

bond     length (Å)
N1-C2    1.354
C2=O3    1.213
C2-C4    1.524
C4-S5    1.803
S5-C6    1.755
C6:N7    1.311
N7:C8    1.353
C8-S9    1.747
C8:N10   1.316
N10:C11  1.346
C11:C12  1.404
C12:C13  1.431
C13:C14  1.351
C14-F15  1.329
C14:C16  1.432
C16:N17  1.341
N17:C18  1.326
C18-B19  1.591
B19-O20  1.348
B19-O21  1.349
C18:N22  1.362
N22:N23  1.306
N23:C24  1.349
C12:C6   1.420
C24:C16  1.407
C24:C11  1.450
N1-H25   1.004
N1-H26   1.003
C4-H27   1.085
C4-H28   1.091
S9-H29   1.340
C13-H30  1.081
O20-H31  0.962
O21-H32  0.961

angle        value (degrees)
N1-C2-O3     123.6
N1-C2-C4     116.4
O3-C2-C4     119.9
C2-C4-S5     117.1
C4-S5-C6     99.2
S5-C6-N7     117.5
S5-C6-C12    120.3
N7-C6-C12    122.2
C6-N7-C8     117.1
N7-C8-S9     116.6
N7-C8-N10    126.8
S9-C8-N10    116.6
C8-N10-C11   115.8
N10-C11-C12  123.1

### C[C@@H](c1cc(F)ccn1)S(=O)(=O)[C@@H]1CCc2cnnnc21

bond     length (Å)
C1-C2    1.525
C2-C3    1.504
C3:C4    1.391
C4:C5    1.380
C5-F6    1.333
C5:C7    1.380
C7:C8    1.387
C8:N9    1.335
C2-S10   1.799
S10=O11  1.437
S10=O12  1.438
S10-C13  1.821
C13-C14  1.543
C14-C15  1.543
C15-C16  1.499
C16:C17  1.374
C17:N18  1.344
N18:N19  1.316
N19:N20  1.334
N20:C21  1.323
N9:C3    1.337
C21-C13  1.505
C21:C16  1.387
C1-H22   1.088
C1-H23   1.087
C1-H24   1.088
C2-H25   1.089
C4-H26   1.079
C7-H27   1.079
C8-H28   1.082
C13-H29  1.089
C14-H30  1.086
C14-H31  1.090
C15-H32  1.092
C15-H33  1.088
C17-H34  1.081

angle       value (degrees)
C1-C2-C3    115.0
C1-C2-S10   106.7
C3-C2-S10   111.7
C2-C3-C4    121.4
C2-C3-N9    115.0
C4-C3-N9    123.6
C3-C4-C5    117.0
C4-C5-F6    119.2
C4-C5-C7    121.2
F6-C5-C7    119.6
C5-C7-C8    116.8
C7-C8-N9    124.1
C8-N9-C3    117.4
C2-S10-O11  106.6